# Electron affinities of radicals, computed (isolated molecules, 298.15 K, ±2 kJ/mol)

| radical | anion | electron affinity (kJ/mol) |
| --- | --- | --- |
| CC(C)(C)c1nccnc1[S] | CC(C)(C)c1nccnc1[S-] | 280.8 |
| [CH2]C(=O)Nc1ccc2cccc(F)c2c1 | [CH2-]C(=O)Nc1ccc2cccc(F)c2c1 | 207.5 |
| CC(=O)[N]c1ccc2cccc(F)c2c1 | CC(=O)[N-]c1ccc2cccc(F)c2c1 | 273.3 |
| C=C[CH]S(=O)(=O)NCCC | C=C[CH-]S(=O)(=O)NCCC | 193.6 |
| C=CCS(=O)(=O)[N]CCC | C=CCS(=O)(=O)[N-]CCC | 286.6 |
| Cc1ccnc(Cc2cscc2S([NH])(=O)=O)c1 | Cc1ccnc(Cc2cscc2S([NH-])(=O)=O)c1 | 342.2 |
| [NH]C1CCC(Cl)CC1F | [NH-]C1CCC(Cl)CC1F | 125.7 |
| C=CO[C](C=Cc1ccc(C#N)cc1)S(C)=O | C=CO[C-](C=Cc1ccc(C#N)cc1)S(C)=O | 239.6 |
| [CH2]S(=O)C(C=Cc1ccc(C#N)cc1)OC=C | C=COC(C=Cc1ccc(C#N)cc1)S([CH2-])=O | 230.6 |
| [CH2]C(=O)C(C)CC(N)=O | [CH2-]C(=O)C(C)CC(N)=O | 239.9 |
| C[C](CC(N)=O)C(C)=O | CC(=O)[C-](C)CC(N)=O | 202.3 |
| CC(=O)C(C)[CH]C(N)=O | CC(=O)C(C)[CH-]C(N)=O | 180.0 |
| CC(=O)C(C)CC([NH])=O | CC(=O)C(C)CC([NH-])=O | 294.0 |
| O=Cc1cccc(C(=O)[CH]Cl)c1 | O=Cc1cccc(C(=O)[CH-]Cl)c1 | 248.2 |
| C=Cc1ccc2nc([O])[nH]c2c1 | C=Cc1ccc2nc([O-])[nH]c2c1 | 267.9 |
| C=Cc1ccc2c(c1)[N]C(O)=N2 | C=Cc1ccc2nc(O)[n-]c2c1 | 292.9 |